Tautomers (calculated, gas phase, 298.15 K, ±0.018 to 0.04 eV):

tautomer A,tautomer B,ΔH (A to B) (eV),ΔG (A to B) (eV),B at equilibrium (%)
C=C(OC)N1CNC(=C(O)NC2CCO2)C1(N)NO,C=C(OC)N1CNC(C(=O)NC2CCO2)C1(N)NO,-0.887,-0.872,>99
C=C(OC)N1CNC(C(O)=NC2CCO2)C1(N)NO,C=C(OC)N1CNC(C(=O)NC2CCO2)C1(N)NO,-0.654,-0.627,>99
C=C(OC)c1cnn[nH]1,C=C(OC)c1cn[nH]n1,-0.121,-0.119,>99
COC(C)=C1C=NN=N1,C=C(OC)c1cn[nH]n1,-0.633,-0.611,>99
C=C(OC)c1c[nH]nn1,C=C(OC)c1cn[nH]n1,-0.114,-0.114,99
C=C(OC)c1nnc[nH]1,C=C(OC)c1ncn[nH]1,-0.258,-0.252,>99
C=C(OC)c1nc[nH]n1,C=C(OC)c1ncn[nH]1,-0.141,-0.140,>99
COC(C)=C1N=CN=N1,C=C(OC)c1ncn[nH]1,-0.666,-0.652,>99
CC(=S)C1=CC(=S)CO1,C=C(S)c1cc(S)co1,-0.132,-0.149,>99
C=C(S)C1=CC(=S)CO1,C=C(S)c1cc(S)co1,-0.188,-0.206,>99
CC(=S)c1cc(S)co1,C=C(S)c1cc(S)co1,0.156,0.183,<1
C=C(C1=C(CO)C(=S)C(B(O)OCCN)C=C1)C(F)F,C=C(c1ccc(B(O)OCCN)c(S)c1CO)C(F)F,-0.926,-0.935,>99
C=C(c1nn[nH]n1)C(N)C(F)F,C=C(c1nnn[nH]1)C(N)C(F)F,-0.033,-0.013,63
CC(=C1N=NN=N1)C(N)C(F)F,C=C(c1nnn[nH]1)C(N)C(F)F,-0.926,-0.881,>99
C=C(c1no[nH]c1=S)S(N)(=O)=O,C=C(c1nonc1S)S(N)(=O)=O,-0.523,-0.540,>99
C=CC(=C)C1NCNc2c1n[nH]c(=NC)c2OC(F)(F)F,C=CC(=C)C1NCNc2c1nnc(NC)c2OC(F)(F)F,-0.432,-0.449,>99
C=CC(=C)C1NCN=C2C1=NNC(NC)=C2OC(F)(F)F,C=CC(=C)C1NCNc2c1nnc(NC)c2OC(F)(F)F,-0.553,-0.555,>99
C=CC(N=O)C1(C(C)=Cc2cccs2)CNC(Br)(Br)C1,C=CC(=NO)C1(C(C)=Cc2cccs2)CNC(Br)(Br)C1,-0.817,-0.783,>99
C=CC(=O)C1(OC(N)=O)C(N)(NC)C1(N=C(C)O)OCNN,C=CC(=O)C1(OC(N)=O)C(N)(NC)C1(NC(C)=O)OCNN,-0.769,-0.789,>99
C=CC(=O)C1(OC(=N)O)C(N)(NC)C1(NC(C)=O)OCNN,C=CC(=O)C1(OC(N)=O)C(N)(NC)C1(NC(C)=O)OCNN,-1.077,-1.090,>99
C=CC(=O)C1(OC(N)=O)C(N)(NC)C1(NC(=C)O)OCNN,C=CC(=O)C1(OC(N)=O)C(N)(NC)C1(NC(C)=O)OCNN,-1.017,-1.072,>99
C=CC(=O)C1(OC(=N)O)C(N)(NC)C1(N=C(C)O)OCNN,C=CC(=O)C1(OC(N)=O)C(N)(NC)C1(NC(C)=O)OCNN,-1.459,-1.465,>99